# Isomers, computed (isolated molecules, 298.15 K)

## C7H6F2N6OS (±0.7 kcal/mol)

isomer: relative enthalpy (kcal/mol)
- O=C(Nc1cn[nH]c1)Nc1nsc(C(F)F)n1: 0.0
- O=C(Nc1cnn(C(F)F)c1)Nc1cnsn1: 4.4

## C18H33N3 (±0.3 kcal/mol)

- CC(C)(C)N1CCC[C@@]2(NC[C@@]34C[C@@H]3C[C@@H]4N)CCC[C@@H]12: 0.0
- CC(C)(C)N1CCC[C@@]2(NC[C@@]34C[C@@H]3C[C@@H]4N)CCC[C@H]12: 8.8

## C17H25NO2 (±0.3 kcal/mol)

- C(#C[C@@H]1CN[C@@]23CCC[C@H]2OO[C@@H]13)C1CCCCCC1: 0.0
- C(#C[C@@H]1CN[C@]23CCC[C@@H]2OO[C@H]13)C1CCCCCC1: 0.8
- C(#C[C@@H]1CN[C@@]23CCC[C@@H]2OO[C@H]13)C1CCCCCC1: 5.7
- C(#C[C@@H]1CN[C@]23CCC[C@@H]2OO[C@@H]13)C1CCCCCC1: 46.0

## C6H7NO (±0.18 kcal/mol)

- C[C@@H](C=O)/C=C\C#N: 0.0
- C[C@@H](C=O)/C=C/C#N: 0.9

## C13H19NOS3 (±0.3 kcal/mol)

- COc1ccc(CS[C@@H]2SCC[C@H]2SC)cc1N: 0.0
- COc1ccc(CS[C@@H]2SCC[C@@H]2SC)cc1N: 0.5

## C15H25ClN2O4 (±0.3 kcal/mol)

- CC(C)(C)COC[N@@]1C[C@H]1C#CO[C@@H](CCN)C(=O)OCCl: 0.0
- CC(C)(C)COC[N@@]1C[C@H]1C#CO[C@H](CCN)C(=O)OCCl: 1.1
- CC(C)(C)COC[N@@]1C[C@@H]1C#CO[C@@H](CCN)C(=O)OCCl: 2.0
- CC(C)(C)COC[N@@]1C[C@@H]1C#CO[C@H](CCN)C(=O)OCCl: 2.3